Reaction thermochemistry, calculated (gas phase, 298.15 K, from a machine-learned potential, ±3 kJ/mol)

| reaction | ΔH (kJ/mol) | ΔG (kJ/mol) |
| --- | --- | --- |
| CC(=O)NCOC(=O)C(O)CO → CC(=O)NCOC(=O)C(O)C=O + [H][H] | 98 | 61 |
| CC(=O)NCOC(=O)C(O)CO + O → CC(=O)NCO + O=C(O)C(O)CO | 12 | 5 |
| CC(=O)NCOC(=O)C(O)CO + O → CC(=O)O + NCOC(=O)C(O)CO | 15 | 8 |
| CC(=O)NCOC(=O)C(O)CO + ClCl → O=C(CCl)NCOC(=O)C(O)CO + Cl | -109 | -103 |
| CC(=O)NCOC(=O)C(O)Cc1ccccc1 → CC(=O)NCOC(=O)C=Cc1ccccc1 + O | 30 | -20 |
| CC(=O)NCOC(=O)C(O)Cc1ccccc1 + O → CC(=O)O + NCOC(=O)C(O)Cc1ccccc1 | 17 | 8 |
| CC(=O)NCOC(=O)C(O)Cc1ccccc1 + C → CC + O=CNCOC(=O)C(O)Cc1ccccc1 | 46 | 42 |
| CC(=O)NCOC(=O)C(O)Cc1ccccc1 + O[N+](=O)[O-] → CC(=O)NCOC(=O)C(O)Cc1ccc([N+](=O)[O-])cc1 + O | -123 | -118 |
| CC(=O)NCOC(=O)C(O)Cl + ClCl → CC(=O)NC(Cl)OC(=O)C(O)Cl + Cl | -108 | -105 |
| CC(=O)NCOC(=O)C(O)Cl → CC(=O)NCOC(=O)C(=O)Cl + [H][H] | 87 | 49 |
| CC(=O)NCOC(=O)C(O)Cl + C → CC + O=CNCOC(=O)C(O)Cl | 40 | 38 |
| CC(=O)NCOC(=O)C(O)Cl + ClCl → CC(=O)NCOC(=O)C(O)(Cl)Cl + Cl | -101 | -97 |